Tautomers (calculated, isolated molecules, 298.15 K, ±0.5 kcal/mol):

tautomer A: tautomer B | ΔH (A to B) (kcal/mol) | ΔG (A to B) (kcal/mol)
CCC1CC(N)CCC1=O: CCC1=C(O)CCC(N)C1 | 9.3 | 8.8
CCC1CC(N)CCC1=O: CCC1CC(N)CC=C1O | 10.7 | 10.5
CCC1CC(OC)CCC1=O: CCC1=C(O)CCC(OC)C1 | 9.7 | 9.1
CCC1CC(OC)CCC1=O: CCC1CC(OC)CC=C1O | 11.1 | 10.9
CCC1CC(S)CCC1=O: CCC1CC(S)CC=C1O | 10.2 | 10.2
CCC1CC(S)CCC1=O: CCC1=C(O)CCC(S)C1 | 8.8 | 8.5
CCC1CC([N+](=O)[O-])CCC1=O: CCC1=C(O)CCC([N+](=O)[O-])C1 | 8.2 | 7.5
CCC1CC([N+](=O)[O-])CCC1=O: CCC1CC(=[N+]([O-])O)CC=C1O | 20.3 | 19.9
CCC1CC([N+](=O)[O-])CCC1=O: CCC1CC([N+](=O)[O-])CC=C1O | 9.6 | 9.2
CCC1CC([N+](=O)[O-])CCC1=O: CCC1CC(=[N+]([O-])O)CCC1=O | 12.0 | 11.5
CCC1CCC(=O)C(C#N)C1: CCC1CC=C(O)C(C#N)C1 | 8.8 | 8.9
CCC1CCC(=O)C(C#N)C1: CCC1CCC(O)=C(C#N)C1 | 1.3 | 1.5
CCC1CCC(=O)C(C(=O)O)C1: CCC1CC=C(O)C(C(=O)O)C1 | 8.9 | 8.9
CCC1CCC(=O)C(C(=O)O)C1: CCC1CCC(O)=C(C(=O)O)C1 | -3.2 | -2.9
CCC1CCC(=O)C(C(=O)O)C1: CCC1CC=C(O)C(=C(O)O)C1 | 25.7 | 25.4
CCC1CCC(=O)C(C(C)(C)C)C1: CCC1CCC(O)=C(C(C)(C)C)C1 | 11.7 | 11.6
CCC1CCC(=O)C(C(C)(C)C)C1: CCC1CC=C(O)C(C(C)(C)C)C1 | 11.1 | 11.3
CCC1CCC(=O)C(C(N)=O)C1: CCC1CCC(=O)C(=C(N)O)C1 | 3.2 | 3.7
CCC1CCC(=O)C(C(N)=O)C1: CCC1CCC(O)=C(C(N)=O)C1 | -1.7 | -1.3
CCC1CCC(=O)C(C(N)=O)C1: CCC1CCC(=O)C(C(=N)O)C1 | 12.7 | 13.0
CCC1CCC(=O)C(C(N)=O)C1: CCC1CC=C(O)C(=C(N)O)C1 | 26.2 | 26.2
CCC1CCC(=O)C(C)C1: CCC1CC=C(O)C(C)C1 | 10.4 | 10.6
CCC1CCC(=O)C(C)C1: CCC1CCC(O)=C(C)C1 | 9.3 | 8.9
CCC1CCC(=O)C(CC)C1: CCC1=C(O)CCC(CC)C1 | 9.6 | 9.3
CCC1CCC(=O)C(CC)C1: CCC1CC=C(O)C(CC)C1 | 10.6 | 10.6
CCC1CCC(=O)C(CO)C1: CCC1CCC(O)=C(CO)C1 | 9.4 | 9.4
CCC1CCC(=O)C(CO)C1: CCC1CC=C(O)C(CO)C1 | 11.7 | 11.6
CCC1CCC(=O)C(Cc2ccccc2)C1: CCC1CCC(O)=C(Cc2ccccc2)C1 | 9.4 | 9.5
CCC1CCC(=O)C(Cc2ccccc2)C1: CCC1CC=C(O)C(Cc2ccccc2)C1 | 9.9 | 10.2